Computed bond dissociation enthalpies (gas phase, 298.15 K, some bonds left out, ±2 kJ/mol)

CC(C)Oc1nnno1

bond: radicals formed | bond dissociation enthalpy (kJ/mol)
C-C: methyl radical ([CH3]) + C[CH]Oc1nnno1 | 385
C-O: isopropyl radical (C[CH]C) + [O]c1nnno1 | 331
C-H: [CH2]C(C)Oc1nnno1 + hydrogen atom ([H]) | 433
C-H: C[C](C)Oc1nnno1 + hydrogen atom ([H]) | 419

CC(=O)C=CC(C)(C)C

C-C: methyl radical ([CH3]) + CC(C)(C)C=C[C]=O | 351
C-C: acetyl radical (C[C]=O) + [CH]=CC(C)(C)C | 403
C-C: [CH]=CC(C)=O + tert-butyl radical (C[C](C)C) | 413
C-C: C[C](C)C=CC(C)=O + methyl radical ([CH3]) | 292
C-H: [CH2]C(=O)C=CC(C)(C)C + hydrogen atom ([H]) | 403
C-H: CC(=O)[C]=CC(C)(C)C + hydrogen atom ([H]) | 455
C-H: CC(=O)C=[C]C(C)(C)C + hydrogen atom ([H]) | 449
C-H: [CH2]C(C)(C)C=CC(C)=O + hydrogen atom ([H]) | 428

C#CCC(=O)NCSC

C-C: [C]#C + [CH2]C(=O)NCSC | 510
C-C: C#C[CH2] + CSCN[C]=O | 324
C-N: C#CC[C]=O + CSC[NH] | 418
C-N: C#CCC([NH])=O + [CH2]SC | 384
C-S: C#CCC(=O)N[CH2] + C[S] | 282
C-S: C#CCC(=O)NC[S] + methyl radical ([CH3]) | 315
C-H: [C]#CCC(=O)NCSC + hydrogen atom ([H]) | 559
C-H: C#C[CH]C(=O)NCSC + hydrogen atom ([H]) | 362
N-H: C#CCC(=O)[N]CSC + hydrogen atom ([H]) | 459
C-H: C#CCC(=O)N[CH]SC + hydrogen atom ([H]) | 383
C-H: C#CCC(=O)NCS[CH2] + hydrogen atom ([H]) | 395

FC1CCN(F)C1

C-F: fluorine atom ([F]) + FN1C[CH]CC1 | 471
F-N: FC1CC[N]C1 + fluorine atom ([F]) | 287
C-H: F[C]1CCN(F)C1 + hydrogen atom ([H]) | 420
C-H: FC1[CH]CN(F)C1 + hydrogen atom ([H]) | 419

CSC1CNCNC1F

C-S: methyl radical ([CH3]) + FC1NCNCC1[S] | 304
C-F: CSC1[CH]NCNC1 + fluorine atom ([F]) | 472
C-H: [CH2]SC1CNCNC1F + hydrogen atom ([H]) | 394
C-H: CS[C]1CNCNC1F + hydrogen atom ([H]) | 387
C-H: CSC1[CH]NCNC1F + hydrogen atom ([H]) | 394
N-H: CSC1C[N]CNC1F + hydrogen atom ([H]) | 409
N-H: CSC1CNC[N]C1F + hydrogen atom ([H]) | 411
C-H: CSC1CNCN[C]1F + hydrogen atom ([H]) | 402

Sc1ccnc(Cl)c1

C-S: sulfanyl radical ([SH]) + Clc1c[c]ccn1 | 369
C-Cl: Sc1c[c]ncc1 + chlorine atom ([Cl]) | 388
S-H: [S]c1ccnc(Cl)c1 + hydrogen atom ([H]) | 354
C-H: Sc1[c]cnc(Cl)c1 + hydrogen atom ([H]) | 479
C-H: Sc1c[c]nc(Cl)c1 + hydrogen atom ([H]) | 453
C-H: Sc1[c]c(Cl)ncc1 + hydrogen atom ([H]) | 480

CCOc1cn[nH]c1

C-C: methyl radical ([CH3]) + [CH2]Oc1cn[nH]c1 | 372
C-O: ethyl radical ([CH2]C) + [O]c1cn[nH]c1 | 262
C-O: CC[O] + [c]1cn[nH]c1 | 436
C-H: [CH2]COc1cn[nH]c1 + hydrogen atom ([H]) | 430
C-H: C[CH]Oc1cn[nH]c1 + hydrogen atom ([H]) | 402
C-H: CCOc1[c]n[nH]c1 + hydrogen atom ([H]) | 493
N-H: CCOC1=C[N]N=C1 + hydrogen atom ([H]) | 407
C-H: CCOc1[c][nH]nc1 + hydrogen atom ([H]) | 502

OCC1C2C=CC=CC21

C-O: hydroxyl radical ([OH]) + [CH2]C1C2C=CC=CC12 | 380
C-C: [CH2]O + [CH]1C2C=CC=CC12 | 402
O-H: [O]CC1C2C=CC=CC21 + hydrogen atom ([H]) | 437
C-H: O[CH]C1C2C=CC=CC12 + hydrogen atom ([H]) | 390
C-H: OC[C]1C2C=CC=CC12 + hydrogen atom ([H]) | 443
C-H: OCC1[C]2C=CC=CC21 + hydrogen atom ([H]) | 430
C-H: OCC1C2[C]=CC=CC21 + hydrogen atom ([H]) | 460
C-H: OCC1C2C=[C]C=CC21 + hydrogen atom ([H]) | 469